Enthalpies of isomers (computed, gas phase, 298.15 K)

**C7H12FNO (±0.8 kJ/mol)**

{"isomer": "NC[C@H]1C[C@H](F)CCC1=O", "enthalpy_above_the_lowest_of_these_kj_per_mol": 0.0}
{"isomer": "NC[C@H]1C[C@@H](F)CCC1=O", "enthalpy_above_the_lowest_of_these_kj_per_mol": 4.8}

**C5H9ClO (±1.4 kJ/mol)**

{"isomer": "CC(C)CC(=O)Cl", "enthalpy_above_the_lowest_of_these_kj_per_mol": 0.0}
{"isomer": "CC(=O)C[C@H](C)Cl", "enthalpy_above_the_lowest_of_these_kj_per_mol": 16.5}
{"isomer": "CC(C)[C@H]1O[C@@H]1Cl", "enthalpy_above_the_lowest_of_these_kj_per_mol": 133.5}

**C2H4FNO2 (±1.2 kJ/mol)**

{"isomer": "N[C@H](F)C(=O)O", "enthalpy_above_the_lowest_of_these_kj_per_mol": 0.0}
{"isomer": "CN(F)C(=O)O", "enthalpy_above_the_lowest_of_these_kj_per_mol": 194.9}

**C13H14ClN3O3 (±4 kJ/mol)**

{"isomer": "COc1cc2nc(/C=N/O)ccc2cc1[C@H](N)[C@@H](O)Cl", "enthalpy_above_the_lowest_of_these_kj_per_mol": 0.0}
{"isomer": "COc1coc(Cl)c1NC(=O)c1cc(C(C)C)cnn1", "enthalpy_above_the_lowest_of_these_kj_per_mol": 50.2}
{"isomer": "Cl[C@H]1CCOC[C@H]1Oc1ccc(Oc2cnn[nH]2)cc1", "enthalpy_above_the_lowest_of_these_kj_per_mol": 78.2}